**Calculated conformers (gas phase, atoms numbered as in the SMILES, hydrogens last, from a machine-learned potential, ±0.1 kcal/mol)**

C=C(C)/C=C/[C@@H](C#N)C=O

conformer  shape                                                    energy above the lowest (kcal/mol)
1          C1-C2-C4-C5 -179°; C4-C5-C6-C7 -7°; C5-C6-C9-O10 95°     0.00
2          C1-C2-C4-C5 180°; C4-C5-C6-C7 134°; C5-C6-C9-O10 109°    1.31
3          C1-C2-C4-C5 180°; C4-C5-C6-C7 116°; C5-C6-C9-O10 10°     1.51
4          C1-C2-C4-C5 -180°; C4-C5-C6-C7 -94°; C5-C6-C9-O10 -118°  2.74
5          C1-C2-C4-C5 39°; C4-C5-C6-C7 -8°; C5-C6-C9-O10 96°       2.94

C=C(C)/C=C\[C@@H](C#N)C=O

conformer  shape                                                  energy above the lowest (kcal/mol)
1          C1-C2-C4-C5 47°; C4-C5-C6-C7 135°; C5-C6-C9-O10 101°   0.00
2          C1-C2-C4-C5 52°; C4-C5-C6-C7 133°; C5-C6-C9-O10 25°    0.20
3          C1-C2-C4-C5 177°; C4-C5-C6-C7 148°; C5-C6-C9-O10 108°  0.60
4          C1-C2-C4-C5 -50°; C4-C5-C6-C7 110°; C5-C6-C9-O10 109°  0.86
5          C1-C2-C4-C5 -177°; C4-C5-C6-C7 82°; C5-C6-C9-O10 12°   1.22

C=C(C)/C=C/[C@@H](C=O)C(=C)C

conformer  shape                                                                      energy above the lowest (kcal/mol)
1          C1-C2-C4-C5 180°; C4-C5-C6-C7 133°; C5-C6-C7-O8 19°; C5-C6-C9-C10 135°     0.00
2          C1-C2-C4-C5 -179°; C4-C5-C6-C7 -153°; C5-C6-C7-O8 -2°; C5-C6-C9-C10 117°   0.07
3          C1-C2-C4-C5 -179°; C4-C5-C6-C7 122°; C5-C6-C7-O8 -132°; C5-C6-C9-C10 -12°  0.24
4          C1-C2-C4-C5 180°; C4-C5-C6-C7 20°; C5-C6-C7-O8 -132°; C5-C6-C9-C10 -29°    0.28

C=C(C)/C=C\[C@@H](C=O)C(=C)C

conformer  shape                                                                      energy above the lowest (kcal/mol)
1          C1-C2-C4-C5 43°; C4-C5-C6-C7 139°; C5-C6-C7-O8 -139°; C5-C6-C9-C10 -15°    0.00
2          C1-C2-C4-C5 178°; C4-C5-C6-C7 151°; C5-C6-C7-O8 16°; C5-C6-C9-C10 141°     0.28
3          C1-C2-C4-C5 -44°; C4-C5-C6-C7 103°; C5-C6-C7-O8 -118°; C5-C6-C9-C10 -127°  0.98
4          C1-C2-C4-C5 46°; C4-C5-C6-C7 35°; C5-C6-C7-O8 -149°; C5-C6-C9-C10 -31°     1.07
5          C1-C2-C4-C5 -56°; C4-C5-C6-C7 122°; C5-C6-C7-O8 6°; C5-C6-C9-C10 131°      1.17

C=C(C)/C=C/[C@@H](C=O)CC

conformer  shape                                                                      energy above the lowest (kcal/mol)
1          C1-C2-C4-C5 -179°; C4-C5-C6-C7 110°; C5-C6-C7-O8 118°; C5-C6-C9-C10 65°    0.00
2          C1-C2-C4-C5 -178°; C4-C5-C6-C7 112°; C5-C6-C7-O8 107°; C5-C6-C9-C10 173°   0.18
3          C1-C2-C4-C5 -180°; C4-C5-C6-C7 128°; C5-C6-C7-O8 9°; C5-C6-C9-C10 67°      0.56
4          C1-C2-C4-C5 179°; C4-C5-C6-C7 -112°; C5-C6-C7-O8 -101°; C5-C6-C9-C10 175°  0.75
5          C1-C2-C4-C5 -180°; C4-C5-C6-C7 115°; C5-C6-C7-O8 132°; C5-C6-C9-C10 -52°   0.99

C=C(C)/C=C\[C@@H](C=O)CC(=O)O

conformer  shape                                                                                         energy above the lowest (kcal/mol)
1          C1-C2-C4-C5 179°; C4-C5-C6-C7 112°; C5-C6-C7-O8 123°; C5-C6-C9-C10 74°; C6-C9-C10-O11 30°     0.00
2          C1-C2-C4-C5 -178°; C4-C5-C6-C7 100°; C5-C6-C7-O8 112°; C5-C6-C9-C10 174°; C6-C9-C10-O11 -15°  0.09
3          C1-C2-C4-C5 49°; C4-C5-C6-C7 123°; C5-C6-C7-O8 111°; C5-C6-C9-C10 174°; C6-C9-C10-O11 -16°    0.37
4          C1-C2-C4-C5 49°; C4-C5-C6-C7 125°; C5-C6-C7-O8 152°; C5-C6-C9-C10 -63°; C6-C9-C10-O11 0°      0.99